Isomers (calculated, gas phase, 298.15 K, from a machine-learned potential, ±0.4 kcal/mol)

**C4H6O3S2**

| isomer | ΔH relative to the lowest isomer listed (kcal/mol) |
| --- | --- |
| O=CCSSCC(=O)O | 0.0 |
| O=C(CS)OC(=O)CS | 1.7 |
| O=C(O)COC(=S)CS | 7.1 |
| C[S@](=O)CC(=S)C(=O)O | 26.3 |
| CS(=O)(=O)CC(S)=C=O | 34.2 |
| CS(=O)(=O)CC(=S)C=O | 35.1 |

**C5H10O3S2**

| isomer | ΔH relative to the lowest isomer listed (kcal/mol) |
| --- | --- |
| CSC/C(O)=C/S(C)(=O)=O | 0.0 |
| C=CS(=O)(=O)CC[S@](C)=O | 27.1 |